# Geometry, calculated (gas phase, Å, at the energy minimum)

## CNc1nc([C@H](O)NOC#CCl)c(/C=N/O)n1C(C)(C)C, C12H18ClN5O3

Rotational constants (GHz): 0.275, 0.258, 0.221

39
CNc1nc([C@H](O)NOC#CCl)c(/C=N/O)n1C(C)(C)C C12H18ClN5O3
N 0.522 -1.910 -1.903
N 0.426 -0.513 0.112
Cl 0.975 3.869 -1.401
H 2.393 -2.432 -0.350
H -3.416 -0.799 -1.411
N -3.242 1.764 -0.088
C -0.128 -1.115 -0.989
C -1.754 -0.150 -0.008
H 1.460 -1.632 -2.116
C 2.396 0.866 0.611
H 1.464 -2.209 1.951
H 1.175 -0.627 2.701
C -0.494 3.135 -1.393
H 2.405 1.250 -0.409
O -0.387 2.217 3.693
H -4.224 2.002 -0.208
O -2.740 2.029 -1.443
C 1.811 -1.177 2.017
H 0.378 2.449 4.224
H -1.094 -2.911 -2.766
C -0.253 -2.297 -3.074
C -3.177 0.316 0.117
H -3.560 0.191 1.134
H 2.949 -0.966 -1.209
H 2.822 -1.179 2.423
H -0.643 -1.438 -3.623
C -0.755 1.002 1.907
O -4.001 -0.403 -0.748
H 3.713 -1.452 0.283
N 0.169 1.371 2.714
H 1.822 1.539 1.237
N -1.430 -0.915 -1.082
H 0.394 -2.883 -3.721
H 3.421 0.844 0.981
C -0.651 0.136 0.757
C -1.574 2.610 -1.377
C 2.755 -1.414 -0.234
C 1.831 -0.552 0.623
H -1.759 1.383 2.069

## CNc1nc([C@H](O)NOC#CCl)c(/C=N\O)n1C(C)(C)C, C12H18ClN5O3

Rotational constants (GHz): 0.332, 0.265, 0.248

39
CNc1nc([C@H](O)NOC#CCl)c(/C=N\O)n1C(C)(C)C C12H18ClN5O3
C -1.563 -2.618 0.137
H -0.327 -2.999 -2.347
N -2.377 0.201 -0.582
H 0.990 -2.812 1.080
H -3.602 1.474 0.525
H -0.795 2.886 2.350
O -0.006 2.916 2.908
N -0.170 -0.585 0.056
H 1.612 1.705 3.017
C 2.236 -0.422 1.028
H -1.644 -3.640 -0.232
C 1.116 2.420 -1.805
H 1.807 -2.537 -0.472
H 2.166 3.718 1.976
C -3.273 1.348 -0.502
C 0.824 -0.066 0.900
H -4.137 1.143 -1.128
N -0.956 1.323 0.940
H -1.238 -1.503 -2.378
H -2.795 2.275 -0.823
N 3.120 -0.567 0.114
O 1.064 3.597 0.404
N 1.874 2.914 1.424
H -1.484 -2.650 1.223
C -0.302 -1.983 -0.455
C 1.130 2.958 -0.731
C 0.296 1.077 1.430
H -2.466 -2.078 -0.127
H 3.342 -0.466 -1.727
C 0.877 -2.836 -0.003
C -0.338 -1.972 -1.982
H 0.531 -1.446 -2.370
Cl 1.086 1.673 -3.267
C 0.954 2.136 2.259
C -1.196 0.325 0.118
O 2.562 -0.464 -1.167
H 0.664 -3.864 -0.293
H 2.653 -0.459 2.027
H -2.236 -0.121 -1.524

## C=CC1=C[C@H](c2ccc(C#N)cc2)C1, C13H11N

Rotational constants (GHz): 2.268, 0.290, 0.273

25
C=CC1=C[C@H](c2ccc(C#N)cc2)C1 C13H11N
C 0.192 -1.272 -0.498
H -0.251 1.131 -2.838
H -0.089 1.702 5.223
H -1.100 1.865 -0.786
C 0.219 1.563 0.987
C 0.734 -2.267 -1.293
H 0.913 2.057 3.711
H 0.713 -0.638 -4.271
C -0.866 1.098 1.937
C 0.566 -0.810 -3.215
H 1.012 -3.222 -0.869
C 0.025 0.179 -2.405
N 1.929 -3.898 -4.158
C 0.923 -2.038 -2.659
H -2.633 0.163 0.937
H 1.163 1.021 1.053
C -0.723 1.050 -0.165
C -0.965 1.157 3.378
C 0.004 1.666 4.148
C -1.664 0.644 0.951
H -1.870 0.767 3.827
H 0.413 2.635 0.975
C 1.480 -3.066 -3.488
C -0.167 -0.035 -1.040
H 0.041 -1.451 0.559